## Bonds broken and formed (computed, isolated molecules, 298.15 K, bond dissociation enthalpies in kJ/mol, from a machine-learned potential, ±2 kJ/mol)

CCCC(CN)C(=O)NCC(C)(C)C + [H][H] → CCCC(CN)C(=O)NCC(C)C + C: ΔH -37.4 kJ/mol
  broken: C-C in CCCC(CN)C(=O)NCC(C)(C)C 370.3, H-H in [H][H] 435.4
  formed: C-H in CCCC(CN)C(=O)NCC(C)C 405.1, C-H in C 438.0